Calculated positions (Å), relaxed molecules. Atoms in the order of the SMILES, hydrogens last

O=C1N[C@@H](C(F)F)[C@H]1[N+](=O)[O-]

Bonds of each atom but hydrogen, with their lengths:
O1: C2 1.193
C2: O1 1.193, N3 1.368, C8 1.553
N3: C2 1.368, C4 1.458, H12 1.007
C4: N3 1.458, C5 1.511, C8 1.548, H13 1.090
C5: C4 1.511, F6 1.359, F7 1.353, H14 1.085
F6: C5 1.359
F7: C5 1.353
C8: C2 1.553, C4 1.548, N9 1.484, H15 1.083
N9: C8 1.484, O10 1.223, O11 1.217
O10: N9 1.223
O11: N9 1.217

Double bonds: O1=C2, N9=O10

C4 [C@@H]: H13, C5, C8 clockwise seen from N3

15
O=C1N[C@@H](C(F)F)[C@H]1[N+](=O)[O-]
O -0.281 0.001 -2.855
C -0.084 0.245 -1.704
N -0.515 1.216 -0.842
C 0.231 0.745 0.319
C -0.635 0.368 1.498
F -1.133 1.518 2.024
F 0.149 -0.211 2.437
C 0.803 -0.372 -0.588
N 0.461 -1.773 -0.240
O -0.727 -2.036 -0.119
O 1.383 -2.558 -0.114
H -1.063 2.047 -0.992
H 1.000 1.431 0.675
H -1.462 -0.293 1.261
H 1.871 -0.328 -0.762

CCCOCOCCC(C)=O

Bonds of each atom but hydrogen, with their lengths:
C1: C2 1.523, H12 1.090, H13 1.088, H14 1.088
C2: C1 1.523, C3 1.511, H15 1.092, H16 1.091
C3: C2 1.511, O4 1.425, H17 1.092, H18 1.096
O4: C3 1.425, C5 1.391
C5: O4 1.391, O6 1.404, H19 1.092, H20 1.093
O6: C5 1.404, C7 1.421
C7: O6 1.421, C8 1.513, H21 1.091, H22 1.094
C8: C7 1.513, C9 1.521, H23 1.089, H24 1.090
C9: C8 1.521, C10 1.502, O11 1.212
C10: C9 1.502, H25 1.092, H26 1.090, H27 1.085
O11: C9 1.212

Double bond: C9=O11

27
CCCOCOCCC(C)=O
C 2.618 1.322 0.285
C 2.334 0.633 1.613
C 0.925 0.094 1.692
O 0.017 1.188 1.597
C -1.315 0.787 1.585
O -1.661 0.046 0.444
C -1.540 0.797 -0.756
C -1.691 -0.181 -1.901
C -0.571 -1.207 -1.825
C -0.963 -2.636 -1.581
O 0.585 -0.859 -1.927
H 2.416 0.651 -0.550
H 3.657 1.640 0.226
H 1.987 2.201 0.168
H 2.499 1.323 2.443
H 3.016 -0.207 1.753
H 0.745 -0.605 0.873
H 0.754 -0.429 2.640
H -1.903 1.706 1.638
H -1.540 0.132 2.431
H -0.558 1.270 -0.806
H -2.312 1.572 -0.790
H -2.667 -0.663 -1.860
H -1.598 0.353 -2.847
H -1.499 -2.687 -0.631
H -1.651 -2.973 -2.357
H -0.084 -3.271 -1.556

COP(C)(=O)OC

Bonds of each atom but hydrogen, with their lengths:
C1: O2 1.431, H8 1.085, H9 1.090, H10 1.086
O2: C1 1.431, P3 1.591
P3: O2 1.591, C4 1.780, O5 1.462, O6 1.578
C4: P3 1.780, H11 1.087, H12 1.088, H13 1.087
O5: P3 1.462
O6: P3 1.578, C7 1.434
C7: O6 1.434, H14 1.087, H15 1.084, H16 1.087

Double bond: P3=O5

16
COP(C)(=O)OC
C -0.556 -1.122 -1.899
O -0.280 0.032 -1.099
P -0.121 -0.149 0.474
C -1.708 0.238 1.180
O 0.444 -1.443 0.853
O 0.716 1.131 0.861
C 2.115 1.138 0.548
H -0.430 -0.819 -2.933
H -1.581 -1.457 -1.742
H 0.130 -1.927 -1.651
H -2.041 1.220 0.855
H -2.424 -0.516 0.860
H -1.634 0.212 2.264
H 2.595 0.253 0.959
H 2.526 2.034 1.000
H 2.254 1.171 -0.530

C=CCCc1cccc([C@@H]2CO2)c1

Bonds of each atom but hydrogen, with their lengths:
C1: C2 1.334, H14 1.082, H15 1.080
C2: C1 1.334, C3 1.496, H16 1.084
C3: C2 1.496, C4 1.538, H17 1.093, H18 1.093
C4: C3 1.538, C5 1.504, H19 1.092, H20 1.091
C5: C4 1.504, C6 1.394, C13 1.394
C6: C5 1.394, C7 1.391, H21 1.082
C7: C6 1.391, C8 1.389, H22 1.081
C8: C7 1.389, C9 1.392, H23 1.081
C9: C8 1.392, C10 1.484, C13 1.392
C10: C9 1.484, C11 1.467, O12 1.429, H24 1.084
C11: C10 1.467, O12 1.427, H25 1.082, H26 1.084
O12: C10 1.429, C11 1.427
C13: C5 1.394, C9 1.392, H27 1.084

Double bond: C1=C2
Aromatic bonds: C5:C6, C5:C13, C6:C7, C7:C8, C8:C9, C9:C13

27
C=CCCc1cccc([C@@H]2CO2)c1
C 0.944 2.259 -3.187
C 0.128 1.534 -2.421
C -0.504 0.248 -2.851
C -0.043 -0.954 -2.010
C -0.417 -0.824 -0.559
C -1.717 -1.098 -0.136
C -2.080 -0.929 1.196
C -1.148 -0.488 2.127
C 0.156 -0.217 1.721
C 1.182 0.226 2.698
C 1.397 -0.488 3.961
O 0.710 0.762 3.936
C 0.508 -0.380 0.384
H 1.189 1.949 -4.194
H 1.383 3.178 -2.828
H -0.094 1.872 -1.415
H -1.591 0.329 -2.768
H -0.270 0.062 -3.902
H 1.040 -1.056 -2.102
H -0.492 -1.860 -2.420
H -2.449 -1.445 -0.854
H -3.093 -1.140 1.509
H -1.425 -0.335 3.161
H 2.025 0.764 2.279
H 2.371 -0.469 4.432
H 0.772 -1.347 4.176
H 1.520 -0.154 0.067

COC(=O)CO[P@@](=O)(O)OP(=O)(O)O

Bonds of each atom but hydrogen, with their lengths:
C1: O2 1.439, H15 1.085, H16 1.085, H17 1.082
O2: C1 1.439, C3 1.322
C3: O2 1.322, O4 1.211, C5 1.511
O4: C3 1.211
C5: C3 1.511, O6 1.416, H18 1.087, H19 1.091
O6: C5 1.416, P7 1.576
P7: O6 1.576, O8 1.457, O9 1.548, O10 1.596
O8: P7 1.457
O9: P7 1.548, H20 0.980
O10: P7 1.596, P11 1.618
P11: O10 1.618, O12 1.455, O13 1.549, O14 1.570
O12: P11 1.455
O13: P11 1.549, H21 0.986
O14: P11 1.570, H22 0.961

Double bonds: C3=O4, P7=O8, P11=O12

22
COC(=O)CO[P@@](=O)(O)OP(=O)(O)O
C 2.107 -2.807 -1.461
O 0.763 -2.344 -1.237
C 0.588 -1.630 -0.138
O 1.466 -1.384 0.659
C -0.843 -1.157 -0.037
O -1.131 -0.600 1.233
P -0.577 0.769 1.783
O -1.555 1.499 2.579
O 0.758 0.461 2.503
O -0.148 1.579 0.476
P -1.158 2.453 -0.437
O -1.797 1.624 -1.448
O -2.030 3.218 0.590
O -0.218 3.570 -1.014
H 2.421 -3.440 -0.638
H 2.780 -1.960 -1.549
H 2.064 -3.366 -2.387
H -1.506 -2.009 -0.160
H -1.047 -0.441 -0.835
H 1.241 -0.241 2.019
H -2.086 2.752 1.457
H -0.095 3.453 -1.960

CS/C=N/CCC#N

Bonds of each atom but hydrogen, with their lengths:
C1: S2 1.797, H9 1.086, H10 1.086, H11 1.086
S2: C1 1.797, C3 1.734
C3: S2 1.734, N4 1.271, H12 1.094
N4: C3 1.271, C5 1.449
C5: N4 1.449, C6 1.530, H13 1.090, H14 1.096
C6: C5 1.530, C7 1.462, H15 1.088, H16 1.088
C7: C6 1.462, N8 1.157
N8: C7 1.157

Double bond: C3=N4
Triple bond: C7#N8

C3=N4 E: S2 and C5 on opposite sides

16
CS/C=N/CCC#N
C 1.888 0.040 2.193
S 1.545 -1.595 1.532
C 0.709 -1.160 0.076
N 0.506 0.039 -0.294
C -0.238 0.219 -1.524
C -1.569 0.911 -1.221
C -2.436 0.049 -0.419
N -3.097 -0.668 0.204
H 0.956 0.568 2.371
H 2.419 -0.113 3.128
H 2.499 0.605 1.496
H 0.375 -2.031 -0.495
H 0.336 0.869 -2.184
H -0.426 -0.726 -2.046
H -1.382 1.830 -0.669
H -2.085 1.164 -2.145

COC[C@@H](Br)Oc1ccccc1

Bonds of each atom but hydrogen, with their lengths:
C1: O2 1.412, H13 1.093, H14 1.086, H15 1.093
O2: C1 1.412, C3 1.405
C3: O2 1.405, C4 1.506, H16 1.096, H17 1.094
C4: C3 1.506, Br5 1.982, O6 1.373, H18 1.088
Br5: C4 1.982
O6: C4 1.373, C7 1.375
C7: O6 1.375, C8 1.393, C12 1.389
C8: C7 1.393, C9 1.385, H19 1.081
C9: C8 1.385, C10 1.394, H20 1.080
C10: C9 1.394, C11 1.387, H21 1.080
C11: C10 1.387, C12 1.394, H22 1.082
C12: C7 1.389, C11 1.394, H23 1.079

Aromatic bonds: C7:C8, C7:C12, C8:C9, C9:C10, C10:C11, C11:C12

C4 [C@@H]: H18, Br5, O6 clockwise seen from C3

23
COC[C@@H](Br)Oc1ccccc1
C 2.578 2.846 -1.348
O 1.473 2.119 -0.855
C 0.843 1.394 -1.880
C -0.253 0.578 -1.246
Br -1.339 -0.176 -2.723
O 0.315 -0.411 -0.482
C -0.438 -1.011 0.500
C 0.279 -1.820 1.378
C -0.383 -2.467 2.408
C -1.759 -2.311 2.570
C -2.461 -1.509 1.683
C -1.811 -0.853 0.639
H 2.272 3.553 -2.124
H 3.002 3.392 -0.511
H 3.334 2.173 -1.761
H 1.545 0.717 -2.380
H 0.410 2.064 -2.628
H -0.943 1.196 -0.676
H 1.346 -1.920 1.238
H 0.176 -3.091 3.090
H -2.273 -2.817 3.374
H -3.531 -1.389 1.791
H -2.382 -0.260 -0.058

O[C@@H](CF)[C@@H](O)CC(F)(F)F

Bonds of each atom but hydrogen, with their lengths:
O1: C2 1.413, H12 0.964
C2: O1 1.413, C3 1.516, C5 1.522, H13 1.091
C3: C2 1.516, F4 1.388, H14 1.089, H15 1.089
F4: C3 1.388
C5: C2 1.522, O6 1.422, C7 1.523, H16 1.094
O6: C5 1.422, H17 0.959
C7: C5 1.523, C8 1.502, H18 1.091, H19 1.088
C8: C7 1.502, F9 1.335, F10 1.337, F11 1.350
F9: C8 1.335
F10: C8 1.337
F11: C8 1.350

C2 [C@@H]: H13, C3, C5 clockwise seen from O1
C5 [C@@H]: H16, O6, C7 clockwise seen from C2

19
O[C@@H](CF)[C@@H](O)CC(F)(F)F
O -0.384 2.091 -0.524
C 0.332 0.947 -0.944
C 1.777 1.328 -1.200
F 2.454 0.233 -1.718
C 0.216 -0.170 0.083
O 0.682 0.401 1.299
C -1.226 -0.647 0.191
C -1.378 -1.896 1.012
F -2.658 -2.254 1.133
F -0.722 -2.931 0.477
F -0.896 -1.742 2.264
H -0.149 2.234 0.400
H -0.114 0.617 -1.883
H 2.269 1.627 -0.276
H 1.821 2.137 -1.927
H 0.863 -0.995 -0.228
H 0.577 -0.236 2.008
H -1.617 -0.880 -0.800
H -1.846 0.132 0.630